**Calculated geometry (gas phase, Å, at the energy minimum)**

28
C7H14N4OSSi
H 0.3278 3.5071 3.5960
N -0.5682 0.4668 0.1501
O 0.6052 -3.3947 -0.5567
H -1.0817 1.3094 -2.7852
H 2.0361 3.9825 3.7549
H 2.4823 -2.3747 0.7895
H -2.6945 1.1033 -2.0925
C 2.2110 -1.7144 -0.0276
H 1.5740 2.2664 3.8517
C -2.3459 -1.7461 -0.4745
Si -1.1325 -0.5731 -1.2107
H -3.1632 -1.2080 0.0043
H 1.1078 -0.6397 -2.1897
N -0.9624 0.3595 1.4110
H -2.7596 -2.3870 -1.2542
C 0.4184 -1.4100 -1.8407
N -0.2904 1.2440 2.1046
C 1.0445 -2.2876 -0.7869
H -2.1393 0.0181 -3.3696
H 3.0565 -1.6017 -0.7076
N 0.3692 1.4113 -0.0203
C -1.8264 0.5731 -2.4844
S 1.6382 3.1407 1.6083
C 0.5166 1.8742 1.2136
H -1.8678 -2.3849 0.2662
H 0.1189 -2.0380 -2.6821
H 1.9719 -0.7182 0.3465
C 1.3534 3.2214 3.3861
SMILES: CSc1nnn([Si](C)(C)CC(C)=O)n1

18
C4H10O2SSi
H -0.2012 -2.5908 1.2334
H -2.1978 -0.6698 -0.0783
Si 1.1129 -1.9336 1.3124
H 2.1044 -2.5513 0.4231
H 0.9151 2.5085 -0.8499
O 0.0378 0.5864 -2.4650
H -2.3071 0.9014 -0.9464
H -2.4414 -0.6301 -1.8499
H -0.6392 2.5069 -0.0376
H 1.5976 -2.0799 2.7036
H 1.4086 0.5187 1.9058
C 0.9871 -0.0694 1.0928
C 0.4477 0.6568 0.1067
H 0.8417 2.5819 0.9250
C 0.3900 2.1520 0.0344
O 0.1648 -1.5660 -1.2208
C -1.9814 -0.1336 -0.9983
S -0.2398 -0.1880 -1.2911
SMILES: C/C(=C/[SiH3])S(C)(=O)=O

30
C11H16OSSi
C 1.5861 1.9809 2.2615
H 1.9995 3.5399 3.6687
C 0.2639 -0.5927 0.9998
C -0.6840 -0.4336 -2.1550
H 0.7507 5.2625 2.4077
H 0.2642 -4.3196 -1.7620
H -2.2603 -3.5388 -0.1661
H 1.1579 -3.0887 -2.6563
S -0.8950 -0.3849 2.1287
H -2.9744 -2.6506 -1.5142
H 0.3697 -2.7026 0.9296
C 0.1661 -3.3810 -2.3093
H -2.6995 -1.8446 0.0364
C -2.2910 -2.5703 -0.6673
O 1.0764 0.3861 0.5437
C 0.2504 2.6189 0.3457
H 2.1182 1.2106 2.8001
C 0.1808 3.9195 0.8347
C 0.8074 4.2517 2.0304
H -0.2265 2.3373 -0.5819
Si -0.5965 -2.0561 -1.2392
H -1.2125 0.3136 -1.5607
H -1.2245 -0.5531 -3.0952
H -0.3641 4.6701 0.2804
C 0.5430 -1.8522 0.2724
H -0.4523 -3.5724 -3.1875
H 0.3100 -0.0455 -2.3802
C 0.9484 1.6708 1.0720
H 1.5769 -1.8585 -0.0767
C 1.5108 3.2833 2.7400
SMILES: C[Si](C)(C)CC(=S)Oc1ccccc1

27
C11H11N3OS
C 0.3074 1.0462 -0.4949
H -0.0618 -3.6716 1.2460
C -1.3294 3.1177 0.4098
N -2.8533 5.0344 1.2616
O -0.9888 -2.0247 -1.7660
S -0.6963 -1.9639 -0.3166
C -0.9729 1.2185 -1.0261
C 1.1880 -0.0775 -0.9706
N 2.6915 -3.1921 -1.0074
H 0.2224 -4.1596 -0.4633
H 0.3045 3.6462 1.6988
C 1.9987 -2.3561 -0.6079
N 1.3568 -1.0702 1.2830
C 1.0739 -1.3442 -0.1018
H 2.2342 0.2258 -0.9413
C -2.1721 4.1799 0.8783
H -1.3279 0.5382 -1.7890
C -0.4490 -3.6555 0.2285
H 0.9343 -0.3542 -1.9929
C -1.7897 2.2470 -0.5791
H 1.7576 1.8131 0.8898
H 0.6637 -0.4454 1.6756
C 0.7609 1.9306 0.4863
H -1.4342 -4.1141 0.2075
H -2.7786 2.3812 -0.9921
C -0.0488 2.9609 0.9422
H 1.4087 -1.9106 1.8415
SMILES: C[S@](=O)[C@@](N)(C#N)Cc1ccc(C#N)cc1

18
C5H8O5
H 1.5043 -2.5180 -1.8552
H 0.9296 1.7281 1.1793
O 1.2528 2.0009 -0.8254
H 0.5474 2.0837 -1.4803
O -1.3312 0.4307 1.0523
C 1.7693 -2.1063 -0.8889
C -2.7483 0.2309 0.9277
O 1.9794 -0.5597 1.2366
O -1.3596 1.5282 -0.9120
H 1.3900 -2.7296 -0.0837
C 0.7271 1.2454 0.2237
H -3.2559 1.1900 0.8820
C -0.7743 1.0939 0.0466
O 1.1578 -0.8110 -0.8428
H -2.9652 -0.3372 0.0274
H -3.0402 -0.3196 1.8133
C 1.3699 -0.1382 0.2915
H 2.8472 -2.0120 -0.7921
SMILES: COC(=O)C(O)C(=O)OC